**Computed bond lengths and angles (gas phase, atoms numbered as in the SMILES, hydrogens last)**

**C=CO[C@H](/C=C\C(N)=O)SC**

| bond | length (Å) |
| --- | --- |
| C1=C2 | 1.332 |
| C2-O3 | 1.364 |
| O3-C4 | 1.419 |
| C4-C5 | 1.500 |
| C5=C6 | 1.336 |
| C6-C7 | 1.491 |
| C7-N8 | 1.362 |
| C7=O9 | 1.218 |
| C4-S10 | 1.805 |
| S10-C11 | 1.802 |
| C1-H12 | 1.078 |
| C1-H13 | 1.078 |
| C2-H14 | 1.080 |
| C4-H15 | 1.092 |
| C5-H16 | 1.083 |
| C6-H17 | 1.081 |
| N8-H18 | 1.005 |
| N8-H19 | 1.008 |
| C11-H20 | 1.087 |
| C11-H21 | 1.088 |
| C11-H22 | 1.086 |

| angle | value (degrees) |
| --- | --- |
| C1-C2-O3 | 128.2 |
| C2-O3-C4 | 116.0 |
| O3-C4-C5 | 111.0 |
| O3-C4-S10 | 107.9 |
| C5-C4-S10 | 108.5 |
| C4-C5-C6 | 127.0 |
| C5-C6-C7 | 127.3 |
| C6-C7-N8 | 116.9 |
| C6-C7-O9 | 120.3 |
| N8-C7-O9 | 122.8 |
| C4-S10-C11 | 98.3 |

**CC(C)(C)c1nc(S)cc(CN)n1**

| bond | length (Å) |
| --- | --- |
| C1-C2 | 1.524 |
| C2-C3 | 1.532 |
| C2-C4 | 1.532 |
| C2-C5 | 1.518 |
| C5:N6 | 1.345 |
| N6:C7 | 1.326 |
| C7-S8 | 1.755 |
| C7:C9 | 1.397 |
| C9:C10 | 1.381 |
| C10-C11 | 1.509 |
| C11-N12 | 1.455 |
| C10:N13 | 1.344 |
| N13:C5 | 1.328 |
| C1-H14 | 1.091 |
| C1-H15 | 1.089 |
| C1-H16 | 1.088 |
| C3-H17 | 1.091 |
| C3-H18 | 1.091 |
| C3-H19 | 1.088 |
| C4-H20 | 1.091 |
| C4-H21 | 1.090 |
| C4-H22 | 1.088 |
| S8-H23 | 1.337 |
| C9-H24 | 1.081 |
| C11-H25 | 1.092 |
| C11-H26 | 1.089 |
| N12-H27 | 1.012 |
| N12-H28 | 1.013 |

| angle | value (degrees) |
| --- | --- |
| C1-C2-C3 | 109.6 |
| C1-C2-C4 | 109.6 |
| C1-C2-C5 | 111.4 |
| C3-C2-C4 | 109.3 |
| C3-C2-C5 | 108.4 |
| C4-C2-C5 | 108.4 |
| C2-C5-N6 | 115.6 |
| C2-C5-N13 | 119.0 |
| N6-C5-N13 | 125.4 |
| C5-N6-C7 | 116.7 |
| N6-C7-S8 | 118.5 |
| N6-C7-C9 | 122.4 |
| S8-C7-C9 | 119.1 |
| C7-C9-C10 | 116.5 |

**O=[N+]([O-])[C@H]1CCO1**

| bond | length (Å) |
| --- | --- |
| O1=N2 | 1.216 |
| N2-O3 | 1.221 |
| N2-C4 | 1.519 |
| C4-C5 | 1.530 |
| C5-C6 | 1.536 |
| C6-O7 | 1.455 |
| O7-C4 | 1.393 |
| C4-H8 | 1.085 |
| C5-H9 | 1.085 |
| C5-H10 | 1.085 |
| C6-H11 | 1.087 |
| C6-H12 | 1.086 |

| angle | value (degrees) |
| --- | --- |
| O1-N2-O3 | 126.3 |
| O1-N2-C4 | 117.8 |
| O3-N2-C4 | 115.8 |
| N2-C4-C5 | 110.3 |
| N2-C4-O7 | 111.8 |
| C5-C4-O7 | 92.9 |
| C4-C5-C6 | 83.8 |
| C5-C6-O7 | 90.2 |
| C6-O7-C4 | 91.9 |

**COC(=O)CB[S@](C)=O**

| bond | length (Å) |
| --- | --- |
| C1-O2 | 1.432 |
| O2-C3 | 1.343 |
| C3=O4 | 1.205 |
| C3-C5 | 1.495 |
| C5-B6 | 1.555 |
| B6-S7 | 1.825 |
| S7-C8 | 1.805 |
| S7=O9 | 1.490 |
| C1-H10 | 1.087 |
| C1-H11 | 1.087 |
| C1-H12 | 1.084 |
| C5-H13 | 1.092 |
| C5-H14 | 1.095 |
| B6-H15 | 1.188 |
| C8-H16 | 1.088 |
| C8-H17 | 1.086 |
| C8-H18 | 1.086 |

| angle | value (degrees) |
| --- | --- |
| C1-O2-C3 | 114.4 |
| O2-C3-O4 | 123.5 |
| O2-C3-C5 | 111.5 |
| O4-C3-C5 | 125.0 |
| C3-C5-B6 | 113.5 |
| C5-B6-S7 | 116.7 |
| B6-S7-C8 | 100.4 |
| B6-S7-O9 | 113.2 |
| C8-S7-O9 | 109.4 |

**O=[N+]([O-])[C@H]1CC[C@@H]([N+](=O)[O-])OC1**

| bond | length (Å) |
| --- | --- |
| O1=N2 | 1.221 |
| N2-O3 | 1.221 |
| N2-C4 | 1.502 |
| C4-C5 | 1.525 |
| C5-C6 | 1.523 |
| C6-C7 | 1.526 |
| C7-N8 | 1.526 |
| N8=O9 | 1.220 |
| N8-O10 | 1.216 |
| C7-O11 | 1.381 |
| O11-C12 | 1.419 |
| C12-C4 | 1.536 |
| C4-H13 | 1.085 |
| C5-H14 | 1.087 |
| C5-H15 | 1.090 |
| C6-H16 | 1.086 |
| C6-H17 | 1.090 |
| C7-H18 | 1.086 |
| C12-H19 | 1.091 |
| C12-H20 | 1.084 |

| angle | value (degrees) |
| --- | --- |
| O1-N2-O3 | 125.4 |
| O1-N2-C4 | 118.3 |
| O3-N2-C4 | 116.2 |
| N2-C4-C5 | 112.2 |
| N2-C4-C12 | 105.8 |
| C5-C4-C12 | 110.7 |
| C4-C5-C6 | 110.7 |
| C5-C6-C7 | 108.0 |
| C6-C7-N8 | 107.4 |
| C6-C7-O11 | 113.9 |
| N8-C7-O11 | 110.6 |
| C7-N8-O9 | 115.2 |
| C7-N8-O10 | 118.3 |
| O9-N8-O10 | 126.4 |

**COC(=O)[C@H]1C=C1c1ccco1**

| bond | length (Å) |
| --- | --- |
| C1-O2 | 1.431 |
| O2-C3 | 1.345 |
| C3=O4 | 1.205 |
| C3-C5 | 1.492 |
| C5-C6 | 1.504 |
| C6=C7 | 1.294 |
| C7-C8 | 1.419 |
| C8:C9 | 1.363 |
| C9:C10 | 1.426 |
| C10:C11 | 1.357 |
| C11:O12 | 1.355 |
| C7-C5 | 1.503 |
| O12:C8 | 1.364 |
| C1-H13 | 1.084 |
| C1-H14 | 1.087 |
| C1-H15 | 1.087 |
| C5-H16 | 1.085 |
| C6-H17 | 1.071 |
| C9-H18 | 1.075 |
| C10-H19 | 1.075 |
| C11-H20 | 1.074 |

| angle | value (degrees) |
| --- | --- |
| C1-O2-C3 | 114.3 |
| O2-C3-O4 | 123.6 |
| O2-C3-C5 | 110.9 |
| O4-C3-C5 | 125.5 |
| C3-C5-C6 | 118.2 |
| C3-C5-C7 | 117.8 |
| C6-C5-C7 | 51.0 |
| C5-C6-C7 | 64.5 |
| C6-C7-C8 | 154.5 |
| C6-C7-C5 | 64.6 |
| C8-C7-C5 | 140.9 |
| C7-C8-C9 | 131.5 |
| C7-C8-O12 | 118.2 |
| C9-C8-O12 | 110.3 |